# Reaction thermochemistry, calculated (gas phase, 298.15 K, machine-learned potential, ±0.8 kcal/mol)

{"reaction": "CS(=O)(=O)C1CCCC(C=O)O1 + hydrogen, [H][H] = CS(=O)(=O)C1CCCC(CO)O1", "reaction_enthalpy_kcal_per_mol": -20.7}
{"reaction": "CS(=O)(=O)C1CCCC(C=O)O1 + methane, C = formaldehyde, C=O + CC1CCCC(S(C)(=O)=O)O1", "reaction_enthalpy_kcal_per_mol": 6.8}
{"reaction": "CS(=O)(=O)C1CCCC(C=O)O1 + hydroxylamine, NO = CS(=O)(=O)C1CCCC(C=NO)O1 + water, O", "reaction_enthalpy_kcal_per_mol": -13.3}
{"reaction": "CS(=O)(=O)C1CCCC(C=O)O1 + methylamine, CN = CN=CC1CCCC(S(C)(=O)=O)O1 + water, O", "reaction_enthalpy_kcal_per_mol": -5.9}
{"reaction": "CS(=O)(=O)C1CCCC(C=O)O1 + hydrogen peroxide, OO = CS(=O)(=O)C1CCCC(C(=O)O)O1 + water, O", "reaction_enthalpy_kcal_per_mol": -87.3}
{"reaction": "CS(=O)(=O)C1CCCC(C=O)O1 + chlorine, ClCl = CS(=O)(=O)C1CCC(Cl)C(C=O)O1 + hydrogen chloride, Cl", "reaction_enthalpy_kcal_per_mol": -28.4}
{"reaction": "CS(=O)(=O)C1CCCC(C=O)O1 + methanol, CO = COC(O)C1CCCC(S(C)(=O)=O)O1", "reaction_enthalpy_kcal_per_mol": -11.6}
{"reaction": "CS(=O)(=O)C1CCCC(C=O)O1 + water, O = CS(=O)(=O)C1CCCC(C(O)O)O1", "reaction_enthalpy_kcal_per_mol": -10.2}